# Bond dissociation enthalpy by substituent, calculated (gas phase, 298.15 K, ±0.5 kcal/mol)

substituent: molecule, product, bond dissociation enthalpy (kcal/mol)
- cyclopropyl: NC(N)C(=O)NCC1CC1, NC(N)C(=O)N[CH]C1CC1 + [H], 91.8
- ethynyl: C#CCNC(=O)C(N)N, C#C[CH]NC(=O)C(N)N + [H], 81.7
- hydroxy: NC(N)C(=O)NCO, NC(N)C(=O)N[CH]O + [H], 91.8
- fluoro: NC(N)C(=O)NCF, NC(N)C(=O)N[CH]F + [H], 98.5
- H: CNC(=O)C(N)N, [CH2]NC(=O)C(N)N + [H], 93.2
- aminomethyl: NCCNC(=O)C(N)N, NC[CH]NC(=O)C(N)N + [H], 90.8
- phenyl: NC(N)C(=O)NCc1ccccc1, NC(N)C(=O)N[CH]c1ccccc1 + [H], 81.8
- formyl: NC(N)C(=O)NCC=O, NC(N)C(=O)N[CH]C=O + [H], 80.0
- carboxy: NC(N)C(=O)NCC(=O)O, NC(N)C(=O)N[CH]C(=O)O + [H], 83.4
- methyl: CCNC(=O)C(N)N, C[CH]NC(=O)C(N)N + [H], 92.5
- trifluoromethyl: NC(N)C(=O)NCC(F)(F)F, NC(N)C(=O)N[CH]C(F)(F)F + [H], 94.4
- acetoxy: CC(=O)OCNC(=O)C(N)N, CC(=O)O[CH]NC(=O)C(N)N + [H], 99.4
- bromo: NC(N)C(=O)NCBr, NC(N)C(=O)N[CH]Br + [H], 95.5
- methoxy: COCNC(=O)C(N)N, CO[CH]NC(=O)C(N)N + [H], 95.9
- mercapto: NC(N)C(=O)NCS, NC(N)C(=O)N[CH]S + [H], 91.7
- methylthio: CSCNC(=O)C(N)N, CS[CH]NC(=O)C(N)N + [H], 91.6
- nitro: NC(N)C(=O)NC[N+](=O)[O-], NC(N)C(=O)N[CH][N+](=O)[O-] + [H], 88.4
- cyano: N#CCNC(=O)C(N)N, N#C[CH]NC(=O)C(N)N + [H], 84.3
- amino: NCNC(=O)C(N)N, N[CH]NC(=O)C(N)N + [H], 94.7
- fluoromethyl: NC(N)C(=O)NCCF, NC(N)C(=O)N[CH]CF + [H], 94.4
- vinyl: C=CCNC(=O)C(N)N, C=C[CH]NC(=O)C(N)N + [H], 80.2
- isopropyl: CC(C)CNC(=O)C(N)N, CC(C)[CH]NC(=O)C(N)N + [H], 93.4
- methoxycarbonyl: COC(=O)CNC(=O)C(N)N, COC(=O)[CH]NC(=O)C(N)N + [H], 84.0
- carbamoyl: NC(=O)CNC(=O)C(N)N, NC(=O)[CH]NC(=O)C(N)N + [H], 85.7
- ethyl: CCCNC(=O)C(N)N, CC[CH]NC(=O)C(N)N + [H], 94.4
- methylsulfonyl: CS(=O)(=O)CNC(=O)C(N)N, CS(=O)(=O)[CH]NC(=O)C(N)N + [H], 93.8
- hydroxymethyl: NC(N)C(=O)NCCO, NC(N)C(=O)N[CH]CO + [H], 94.1
- chloro: NC(N)C(=O)NCCl, NC(N)C(=O)N[CH]Cl + [H], 95.9
- tert-butyl: CC(C)(C)CNC(=O)C(N)N, CC(C)(C)[CH]NC(=O)C(N)N + [H], 94.0
- acetamido: CC(=O)NCNC(=O)C(N)N, CC(=O)N[CH]NC(=O)C(N)N + [H], 90.5
- benzyl: NC(N)C(=O)NCCc1ccccc1, NC(N)C(=O)N[CH]Cc1ccccc1 + [H], 95.2
- dimethylamino: CN(C)CNC(=O)C(N)N, CN(C)[CH]NC(=O)C(N)N + [H], 92.3

- chloro: N=C(CCl)OCOC(F)(F)F, N=[C]OCOC(F)(F)F + [CH2]Cl, 93.1
- difluoromethyl: N=C(CC(F)F)OCOC(F)(F)F, N=[C]OCOC(F)(F)F + [CH2]C(F)F, 96.9
- H: CC(=N)OCOC(F)(F)F, [CH3] + N=[C]OCOC(F)(F)F, 96.8
- 2-oxopropyl: CC(=O)CCC(=N)OCOC(F)(F)F, [CH2]CC(C)=O + N=[C]OCOC(F)(F)F, 97.8
- trifluoromethyl: N=C(CC(F)(F)F)OCOC(F)(F)F, N=[C]OCOC(F)(F)F + [CH2]C(F)(F)F, 95.5
- fluoro: N=C(CF)OCOC(F)(F)F, N=[C]OCOC(F)(F)F + [CH2]F, 91.8
- ethyl: CCCC(=N)OCOC(F)(F)F, [CH2]CC + N=[C]OCOC(F)(F)F, 96.3
- 4-pyridyl: N=C(Cc1ccncc1)OCOC(F)(F)F, N=[C]OCOC(F)(F)F + [CH2]c1ccncc1, 85.1
- carbamoyl: N=C(CC(N)=O)OCOC(F)(F)F, N=[C]OCOC(F)(F)F + [CH2]C(N)=O, 92.7

- acetyl: CC(=O)CC(O)CC(C)=O, CC(=O)CC([O])CC(C)=O + [H], 108.1
- tert-butyl: CC(=O)CC(O)CC(C)(C)C, CC(=O)CC([O])CC(C)(C)C + [H], 107.9
- hydroxymethyl: CC(=O)CC(O)CCO, CC(=O)CC([O])CCO + [H], 110.1
- H: CC(=O)CC(C)O, CC(=O)CC(C)[O] + [H], 109.0
- cyano: CC(=O)CC(O)CC#N, CC(=O)CC([O])CC#N + [H], 109.0
- mercapto: CC(=O)CC(O)CS, CC(=O)CC([O])CS + [H], 108.8
- vinyl: C=CCC(O)CC(C)=O, C=CCC([O])CC(C)=O + [H], 108.0